Bonds broken and formed, calculated (isolated molecules, 298.15 K, bond dissociation enthalpies in kJ/mol, ±3 kJ/mol)

COCC1CCC(c2ccco2)C1 + ammonia, N -> methylamine, CN + OCC1CCC(c2ccco2)C1: ΔH 8.8 kJ/mol
  broken: C-O in COCC1CCC(c2ccco2)C1 350.4, N-H in ammonia, N 448.6
  formed: C-N in methylamine, CN 352.4, O-H in OCC1CCC(c2ccco2)C1 437.8

COc1ccc(C2CCC(C(C)=O)C2)cc1 + chlorine, ClCl -> hydrogen chloride, Cl + COc1ccc(C2CCC(C(C)=O)C2)cc1Cl: ΔH -117.6 kJ/mol
  broken: H-C in COc1ccc(C2CCC(C(C)=O)C2)cc1 469.4, Cl-Cl in chlorine, ClCl 242.0
  formed: H-Cl in hydrogen chloride, Cl 431.1, C-Cl in COc1ccc(C2CCC(C(C)=O)C2)cc1Cl 397.9